Computed isomers (gas phase, 298.15 K):

C10H9FO2 (±1 kJ/mol):

isomer: enthalpy above the lowest of these (kJ/mol)
COC(=O)/C=C/c1ccc(F)cc1: 0.0
COC(=O)/C=C\c1ccc(F)cc1: 20.0

C7H18OSSi (±1.9 kJ/mol):

CS[C@H](CO)C[Si](C)(C)C: 0.0
C[Si](C)(C)CSCCCO: 0.8

C11H10ClN3OS (±1.1 kJ/mol):

COc1nc(Cl)ccc1/N=C/n1cccc1S: 0.0
COc1nc(Cl)ccc1/N=C\n1cccc1S: 19.7

C10H10F3NO2S (±3 kJ/mol):

Nc1ccc(CSC(=O)COC(F)(F)F)cc1: 0.0
Nc1ccc(CC(=S)OCOC(F)(F)F)cc1: 40.3
CS(=O)(=O)[C@H]1N[C@@H]1c1ccc(C(F)(F)F)cc1: 127.1
C[S@](=O)C[C@H](N=O)c1ccc(C(F)(F)F)cc1: 291.7

C7H12O3S (±0.9 kJ/mol):

C[S@](=O)[C@@H](CC=O)C[C@@H]1CO1: 0.0
C[S@](=O)[C@@H](CC=O)C[C@H]1CO1: 1.8
C[S@](=O)[C@H](CC=O)C[C@H]1CO1: 2.2
C[S@](=O)[C@H](CC=O)C[C@@H]1CO1: 2.6

C10H7F5O (±3 kJ/mol):

O=C(CC(F)F)c1ccc(C(F)(F)F)cc1: 0.0
FC(F)/C=C/c1cccc(OC(F)(F)F)c1: 60.5
FC(F)[C@H]1O[C@@H]1c1ccc(C(F)(F)F)cc1: 112.8

C14H20N4O4 (±4 kJ/mol):

C[C@@H]1CC[C@H](NCc2ncnnc2C(=O)OCC(=O)O)CC1: 0.0
CC(=O)[C@]12CC[C@H](CO/N=C\c3nnc[nH]3)O[C@@H]1CCOC2: 192.1
CO[C@H]1[C@H](C)Oc2c(NN)cc(C(=O)CC=O)cc2[C@H]1NN: 215.5
O=C(Cc1ncco1)[C@H]1CNCC[C@@]2([N+](=O)[O-])CCCN[C@H]12: 257.4
CC(C)CO[C@H](CCO)Cc1cccc(Oc2nnon2)n1: 262.1
CCCC(C)(C)n1cc(Nc2ccno2)c([N+](=O)[O-])c1CO: 367.5

C8H14OS (±0.8 kJ/mol):

CS[C@H]1C[C@@H](C2CC2)CO1: 0.0
CS[C@H]1C[C@H](C2CC2)CO1: 0.2